Computed bond lengths and angles (gas phase, atoms numbered as in the SMILES, hydrogens last)

**C=CC[C@@H](C=C)O/C=C\CC#N**

bond	length (Å)
C1=C2	1.332
C2-C3	1.497
C3-C4	1.522
C4-C5	1.496
C5=C6	1.331
C4-O7	1.437
O7-C8	1.358
C8=C9	1.332
C9-C10	1.502
C10-C11	1.466
C11#N12	1.156

angle	value (degrees)
C1-C2-C3	123.8
C2-C3-C4	112.6
C3-C4-C5	112.1
C3-C4-O7	106.0
C5-C4-O7	110.5
C4-C5-C6	123.5
C4-O7-C8	114.9
O7-C8-C9	121.9
C8-C9-C10	122.9
C9-C10-C11	111.9
C10-C11-N12	179.1

**C=CC[C@@H](C=C)O/C=C/CCO**

bond	length (Å)
C1=C2	1.332
C2-C3	1.496
C3-C4	1.521
C4-C5	1.497
C5=C6	1.332
C4-O7	1.434
O7-C8	1.363
C8=C9	1.332
C9-C10	1.497
C10-C11	1.526
C11-O12	1.416

angle	value (degrees)
C1-C2-C3	123.9
C2-C3-C4	112.5
C3-C4-C5	112.5
C3-C4-O7	106.5
C5-C4-O7	109.7
C4-C5-C6	123.7
C4-O7-C8	113.2
O7-C8-C9	122.7
C8-C9-C10	122.1
C9-C10-C11	110.7
C10-C11-O12	111.8

**C=CC[C@@H](C=C)O/C=C\CO**

bond	length (Å)
C1=C2	1.332
C2-C3	1.497
C3-C4	1.523
C4-C5	1.496
C5=C6	1.331
C4-O7	1.433
O7-C8	1.361
C8=C9	1.334
C9-C10	1.493
C10-O11	1.427

angle	value (degrees)
C1-C2-C3	123.7
C2-C3-C4	112.6
C3-C4-C5	111.8
C3-C4-O7	106.0
C5-C4-O7	110.7
C4-C5-C6	123.6
C4-O7-C8	114.9
O7-C8-C9	122.3
C8-C9-C10	124.4
C9-C10-O11	112.0

**C=CC[C@@H](C=C)O/C=C/Cl**

bond	length (Å)
C1=C2	1.332
C2-C3	1.496
C3-C4	1.527
C4-C5	1.501
C5=C6	1.330
C4-O7	1.425
O7-C8	1.354
C8=C9	1.333
C9-Cl10	1.728

angle	value (degrees)
C1-C2-C3	123.8
C2-C3-C4	112.7
C3-C4-C5	110.8
C3-C4-O7	106.1
C5-C4-O7	112.8
C4-C5-C6	125.0
C4-O7-C8	117.9
O7-C8-C9	127.2
C8-C9-Cl10	119.8